Computed conformers of ON[C@@H]1CS[C@@H]2S[C@@H]3[C@@H](Cl)[C@@H](F)S[C@@H]3[C@H]21 (gas phase, atoms numbered as in the SMILES, hydrogens last, ±0.4 kJ/mol)

conformer,shape,energy above the lowest (kJ/mol)
1,H16-O1-N2-C3 111°; O1-N2-C3-C4 55°,0.00
2,H16-O1-N2-C3 -126°; O1-N2-C3-C4 -54°,5.97
3,H16-O1-N2-C3 125°; O1-N2-C3-C4 -176°,6.14
4,H16-O1-N2-C3 128°; O1-N2-C3-C4 -73°,8.42
5,H16-O1-N2-C3 107°; O1-N2-C3-C4 56°,21.06